**Isomers of C5H12N2 (computed, gas phase, 298.15 K, ±1.4 kJ/mol)**

isomer: ΔH relative to the lowest isomer listed (kJ/mol)
CN(C)[C@H]1CCN1: 61.1
CN(C)[C@H]1C[C@@H]1N: 56.4
NC[C@H]1CC[C@@H]1N: 0.0